**Calculated bond dissociation enthalpies (gas phase, 298.15 K, ±0.6 kcal/mol)**

CSc1nc(C(=O)O)c(S)c(C(C)C)c1Br:

bond: radicals formed; bond dissociation enthalpy (kcal/mol)
- C-S: [CH3] (methyl radical) + CC(C)c1c(S)c(C(=O)O)nc([S])c1Br; 74.1
- C-S: C[S] + CC(C)c1c(Br)[c]nc(C(=O)O)c1S; 86.4
- C-C: CSc1n[c]c(S)c(C(C)C)c1Br + O=[C]O; 101.9
- C-O: CSc1nc([C]=O)c(S)c(C(C)C)c1Br + [OH] (hydroxyl radical); 112.8
- C-S: CSc1nc(C(=O)O)[c]c(C(C)C)c1Br + [SH] (sulfanyl radical); 85.8
- C-C: CSc1nc(C(=O)O)c(S)[c]c1Br + C[CH]C (isopropyl radical); 99.7
- C-C: C[CH]c1c(S)c(C(=O)O)nc(SC)c1Br + [CH3] (methyl radical); 77.3
- C-Br: CSc1[c]c(C(C)C)c(S)c(C(=O)O)n1 + [Br] (bromine atom); 76.7
- C-H: [CH2]Sc1nc(C(=O)O)c(S)c(C(C)C)c1Br + [H] (hydrogen atom); 96.0
- O-H: CSc1nc(C([O])=O)c(S)c(C(C)C)c1Br + [H] (hydrogen atom); 112.1
- S-H: CSc1nc(C(=O)O)c([S])c(C(C)C)c1Br + [H] (hydrogen atom); 83.6
- C-H: CSc1nc(C(=O)O)c(S)c([C](C)C)c1Br + [H] (hydrogen atom); 90.1
- C-H: [CH2]C(C)c1c(S)c(C(=O)O)nc(SC)c1Br + [H] (hydrogen atom); 99.6

CC(=O)OCC=CC(=O)CBr:

- C-C: [CH3] (methyl radical) + O=[C]OCC=CC(=O)CBr; 95.0
- C-O: C[C]=O (acetyl radical) + [O]CC=CC(=O)CBr; 99.9
- C-O: CC([O])=O + [CH2]C=CC(=O)CBr; 70.2
- C-C: [CH2]OC(C)=O + [CH]=CC(=O)CBr; 100.8
- C-C: [CH]=CCOC(C)=O + O=[C]CBr; 96.2
- C-C: CC(=O)OCC=C[C]=O + [CH2]Br; 81.2
- C-Br: [CH2]C(=O)C=CCOC(C)=O + [Br] (bromine atom); 63.1
- C-H: [CH2]C(=O)OCC=CC(=O)CBr + [H] (hydrogen atom); 98.5
- C-H: CC(=O)O[CH]C=CC(=O)CBr + [H] (hydrogen atom); 79.3
- C-H: CC(=O)OC[C]=CC(=O)CBr + [H] (hydrogen atom); 110.2
- C-H: CC(=O)OCC=[C]C(=O)CBr + [H] (hydrogen atom); 107.9
- C-H: CC(=O)OCC=CC(=O)[CH]Br + [H] (hydrogen atom); 92.2

CC(=O)c1nc2ccc(CO)cc2[nH]1:

- C-C: [CH3] (methyl radical) + O=[C]c1nc2ccc(CO)cc2[nH]1; 91.0
- C-C: C[C]=O (acetyl radical) + OCc1ccc2n[c][nH]c2c1; 104.9
- C-C: CC(=O)c1nc2cc[c]cc2[nH]1 + [CH2]O; 99.5
- C-O: [CH2]c1ccc2nc(C(C)=O)[nH]c2c1 + [OH] (hydroxyl radical); 80.5
- C-H: [CH2]C(=O)c1nc2ccc(CO)cc2[nH]1 + [H] (hydrogen atom); 95.3
- C-H: CC(=O)c1nc2[c]cc(CO)cc2[nH]1 + [H] (hydrogen atom); 114.6
- C-H: CC(=O)c1nc2c[c]c(CO)cc2[nH]1 + [H] (hydrogen atom); 113.2
- C-H: CC(=O)c1nc2ccc([CH]O)cc2[nH]1 + [H] (hydrogen atom); 81.9
- O-H: CC(=O)c1nc2ccc(C[O])cc2[nH]1 + [H] (hydrogen atom); 104.6
- C-H: CC(=O)c1nc2ccc(CO)[c]c2[nH]1 + [H] (hydrogen atom); 113.9
- N-H: CC(=O)C1=Nc2ccc(CO)cc2[N]1 + [H] (hydrogen atom); 105.2

CC(=O)NCOc1ccccc1:

- C-C: [CH3] (methyl radical) + O=[C]NCOc1ccccc1; 89.3
- C-N: C[C]=O (acetyl radical) + [NH]COc1ccccc1; 96.6
- C-N: CC([NH])=O + [CH2]Oc1ccccc1; 96.6
- C-O: [CH2]NC(C)=O + [O]c1ccccc1 (phenoxy radical); 63.4
- C-O: CC(=O)NC[O] + [c]1ccccc1 (phenyl radical); 101.8
- C-H: [CH2]C(=O)NCOc1ccccc1 + [H] (hydrogen atom); 98.6
- N-H: CC(=O)[N]COc1ccccc1 + [H] (hydrogen atom); 109.1
- C-H: CC(=O)N[CH]Oc1ccccc1 + [H] (hydrogen atom); 95.5
- C-H: CC(=O)NCOc1[c]cccc1 + [H] (hydrogen atom); 114.5
- C-H: CC(=O)NCOc1c[c]ccc1 + [H] (hydrogen atom); 112.4
- C-H: CC(=O)NCOc1cc[c]cc1 + [H] (hydrogen atom); 113.6